## Interaction energies of C#CC1=CCC1 and Nc1ccccc1 (aniline), C···C (calculated, gas phase, molecules kept rigid in the shapes that they have in contact, zero with the same shapes far apart, from a machine-learned potential, ±0.1 kcal/mol)

distance (Å): interaction energy (kcal/mol)
2.99: -2.9
3.19: -5.5
3.39: -6.1
3.59: -5.8
3.79: -5.1
4.09: -3.9
4.39: -2.9
4.89: -1.7
5.39: -1.0
6.39: -0.4
7.39: -0.2
9.39: -0.1